## Calculated proton affinities (isolated molecules, 298.15 K, machine-learned potential, ±0.03 eV)

### CS(=O)(=O)c1cccc(C=CCBr)c1

| ion formed | atom | proton affinity (eV) |
| --- | --- | --- |
| CS(=O)(=[OH+])c1cccc(C=CCBr)c1 | O | 8.578 |

### CS(=O)(=O)c1cccc(C=CCC=O)c1

| ion formed | atom | proton affinity (eV) |
| --- | --- | --- |
| CS(=O)(=O)c1cccc(C=CCC=[OH+])c1 | O | 8.916 |
| CS(=O)(=[OH+])c1cccc(C=CCC=O)c1 | O | 8.718 |